Enthalpies of isomers, calculated (isolated molecules, 298.15 K)

C8H6ClFN2 (±0.5 kcal/mol)

isomer,ΔH relative to the lowest isomer listed (kcal/mol)
Cc1c(F)cc(Cl)c(N)c1C#N,0.0
CCc1cc(F)c(C#N)c(Cl)n1,9.9

C13H15N5O2S (±0.3 kcal/mol)

isomer,ΔH relative to the lowest isomer listed (kcal/mol)
NCC1(/C(=C\c2cc3ccsc3nc2N)[N+](=O)[O-])CNC1,0.0
NCC1(/C(=C/c2cc3ccsc3nc2N)[N+](=O)[O-])CNC1,2.1

C6H8N2OS (±0.2 kcal/mol)

isomer,ΔH relative to the lowest isomer listed (kcal/mol)
CS[C@@H]1C(=O)N[C@H]1CC#N,0.0
CS[C@@H]1C(=O)N[C@@H]1CC#N,0.7

C13H25NSSi (±0.3 kcal/mol)

isomer,ΔH relative to the lowest isomer listed (kcal/mol)
C=C[C@@]1(SC)CCC[C@H]2[C@@H]1CN2[Si](C)(C)C,0.0
C=C[C@@]1(SC)CCC[C@@H]2[C@H]1CN2[Si](C)(C)C,0.5
C=C[C@@]1(SC)CCC[C@H]2[C@H]1CN2[Si](C)(C)C,6.6
C=C[C@@]1(SC)CCC[C@@H]2[C@@H]1CN2[Si](C)(C)C,6.8